**Geometry and vibrations, calculated (gas phase, Å, at the energy minimum)**

**C#CCCc1cccc(OC)c1, C11H12O**

24
C#CCCc1cccc(OC)c1
C 2.1613 4.0636 -2.6000
C 1.4858 3.1399 -2.2205
C 0.6900 2.0262 -1.7097
C 0.9076 1.8085 -0.2045
C 0.0738 0.6685 0.3094
C -1.2182 0.8936 0.7939
C -1.9919 -0.1718 1.2249
C -1.5050 -1.4781 1.1829
C -0.2197 -1.7021 0.6990
O 0.3666 -2.9260 0.6131
C -0.3924 -4.0321 1.0597
C 0.5616 -0.6296 0.2654
H 2.7545 4.8741 -2.9431
H 0.9514 1.1143 -2.2485
H -0.3675 2.2141 -1.9009
H 0.6539 2.7273 0.3245
H 1.9652 1.6138 -0.0269
H -1.6064 1.9025 0.8397
H -2.9879 0.0051 1.6061
H -2.1250 -2.2907 1.5275
H -1.3100 -4.1423 0.4793
H 0.2353 -4.9042 0.9123
H -0.6419 -3.9379 2.1179
H 1.5588 -0.8366 -0.1014

Frequencies (harmonic, cm-1): 28, 61, 65, 102, 168, 213, 234, 278, 288, 322, 357, 435, 462, 471, 571, 587, 632, 645, 650, 710, 756, 770, 790, 883, 892, 928, 970, 983, 1013, 1024, 1042, 1092, 1116, 1180, 1183, 1185, 1196, 1222, 1281, 1301, 1316, 1334, 1352, 1378, 1476, 1483, 1493, 1503, 1506, 1518, 1528, 1634, 1662, 2174, 3022, 3044, 3057, 3083, 3090, 3109, 3158, 3176, 3181, 3194, 3223, 3464
Zero-point energy: 5.409 eV
Entropy at 298.15 K (vibrations below 60 cm^-1 counted as 60): 450.5 J/(mol K)
Rotational constants (GHz): 2.335, 0.407, 0.360

**C#CCCc1cccc(SC)c1, C11H12S**

24
C#CCCc1cccc(SC)c1
C -0.9495 -2.8349 2.0354
C -0.1693 -2.9504 1.1240
C 0.7504 -3.0694 -0.0050
C 0.3369 -2.1890 -1.1964
C 0.4126 -0.7222 -0.8766
C 1.6221 -0.0342 -1.0053
C 1.7003 1.3070 -0.6639
C 0.5819 1.9861 -0.1857
C -0.6283 1.3097 -0.0536
S -2.1146 2.0399 0.5393
C -1.6150 3.7298 0.8793
C -0.7022 -0.0429 -0.4039
H -1.6283 -2.7327 2.8450
H 1.7542 -2.7903 0.3198
H 0.7920 -4.1124 -0.3215
H 1.0005 -2.4150 -2.0320
H -0.6760 -2.4552 -1.4980
H 2.4968 -0.5517 -1.3779
H 2.6359 1.8382 -0.7707
H 0.6668 3.0305 0.0727
H -1.2772 4.2324 -0.0242
H -0.8425 3.7674 1.6439
H -2.5058 4.2302 1.2505
H -1.6416 -0.5707 -0.2952

Frequencies (harmonic, cm-1): 28, 39, 55, 128, 153, 176, 202, 252, 272, 300, 334, 398, 428, 444, 510, 521, 614, 642, 652, 689, 708, 749, 788, 836, 840, 894, 899, 963, 975, 985, 987, 1004, 1014, 1046, 1112, 1127, 1183, 1196, 1240, 1247, 1312, 1344, 1354, 1361, 1375, 1456, 1477, 1482, 1495, 1495, 1518, 1620, 1645, 2176, 3044, 3046, 3050, 3088, 3104, 3135, 3149, 3172, 3172, 3192, 3216, 3463
Zero-point energy: 5.305 eV
Entropy at 298.15 K (vibrations below 60 cm^-1 counted as 60): 461.2 J/(mol K)
Rotational constants (GHz): 1.311, 0.510, 0.403

**C#CCCc1cccc([SiH3])c1, C10H12Si**

23
C#CCCc1cccc([SiH3])c1
C 2.4252 -3.5002 -2.6238
C 1.9900 -2.4737 -2.1655
C 1.4203 -1.2564 -1.5929
C 0.0892 -1.5266 -0.8756
C -0.4895 -0.2636 -0.3029
C -1.3474 0.5339 -1.0591
C -1.8421 1.7275 -0.5465
C -1.4839 2.1369 0.7327
C -0.6295 1.3560 1.5188
Si -0.1827 1.8717 3.2524
C -0.1415 0.1612 0.9784
H 2.8138 -4.3989 -3.0332
H 2.1294 -0.8172 -0.8894
H 1.2640 -0.5201 -2.3829
H 0.2571 -2.2574 -0.0843
H -0.6088 -1.9727 -1.5845
H -1.6310 0.2153 -2.0545
H -2.5065 2.3367 -1.1435
H -1.8724 3.0708 1.1189
H 1.1784 1.3986 3.5739
H -1.1187 1.2955 4.2391
H -0.2398 3.3429 3.3585
H 0.5265 -0.4602 1.5661

Frequencies (harmonic, cm-1): 20, 28, 61, 77, 146, 159, 177, 279, 322, 365, 392, 419, 439, 526, 606, 646, 651, 662, 679, 702, 725, 770, 807, 886, 916, 933, 945, 958, 972, 973, 999, 1015, 1021, 1043, 1108, 1142, 1180, 1198, 1244, 1291, 1298, 1321, 1350, 1378, 1446, 1482, 1503, 1516, 1622, 1642, 2174, 2245, 2250, 2256, 3043, 3056, 3082, 3108, 3144, 3166, 3171, 3197, 3464
Zero-point energy: 4.922 eV
Entropy at 298.15 K (vibrations below 60 cm^-1 counted as 60): 456.8 J/(mol K)
Rotational constants (GHz): 1.969, 0.427, 0.364